Computed isomers (gas phase, 298.15 K, ±0.3 kcal/mol):

C16H22OS

isomer                                  ΔH relative to the lowest isomer listed (kcal/mol)
O[C@@]12CCC[C@@H]1CCC[C@@H]2SCc1ccccc1  0.0
O[C@@]12CCC[C@H]1CCC[C@H]2SCc1ccccc1    0.1
O[C@@]12CCC[C@@H]1CCC[C@H]2SCc1ccccc1   0.9
O[C@@]12CCC[C@H]1CCC[C@@H]2SCc1ccccc1   3.3

C8H14

isomer            ΔH relative to the lowest isomer listed (kcal/mol)
C=C(C)/C=C/C(C)C  0.0
C=C(C)/C=C\C(C)C  4.1

C16H30FNOSi

isomer                                     ΔH relative to the lowest isomer listed (kcal/mol)
C[Si](C)(C/C=C\[C@@H]1CCCCCO1)C1(F)CCNCC1  0.0
C[Si](C)(C/C=C/[C@@H]1CCCCCO1)C1(F)CCNCC1  3.1